Reaction energies, calculated (isolated molecules, 298.15 K, from a machine-learned potential, ±3 kJ/mol)

reaction,type,ΔH (kJ/mol),ΔG (kJ/mol)
NC1CCC(c2ccccc2)C1 + chlorine (ClCl) = NC1CC(c2ccccc2)CC1Cl + hydrogen chloride (Cl),chlorination of a saturated carbon,-133,-131
NC1CCC(c2ccccc2)C1 + nitric acid (O[N+](=O)[O-]) = NC1CCC(c2ccc([N+](=O)[O-])cc2)C1 + water (O),nitration of the aromatic ring with nitric acid,-133,-127
NC1CCC(c2ccccc2)C1 + chlorine (ClCl) = NC1CC(Cl)C(c2ccccc2)C1 + hydrogen chloride (Cl),chlorination of a saturated carbon,-126,-125
NC1CCC(c2ccccc2)C1 + nitric acid (O[N+](=O)[O-]) = NC1CCC(c2cccc([N+](=O)[O-])c2)C1 + water (O),nitration of the aromatic ring with nitric acid,-130,-124
NCC1CCC(Br)C1 + ammonia (N) = NCC1CCC(N)C1 + hydrogen bromide (Br),exchange of bromine for amino,24,26
NCC1CCC(Br)C1 + chlorine (ClCl) = NCC1(Cl)CCC(Br)C1 + hydrogen chloride (Cl),chlorination of a saturated carbon,-138,-136
NCC1CCC(Br)C1 = NCC1C=CCC1 + hydrogen bromide (Br),loss of hydrogen bromide,68,23
NCC1CCC(Br)C1 + methane (C) = CC1CCC(Br)C1 + methylamine (CN),exchange of groups with methane,21,11
NCC1CCC(C(F)F)C1 + methane (C) = CC1CCC(C(F)F)C1 + methylamine (CN),exchange of groups with methane,19,9
NCC1CCC(C(F)F)C1 + methane (C) = CC1CCC(CN)C1 + FCF,exchange of groups with methane,41,32
NCC1CCC(C(F)F)C1 + chlorine (ClCl) = NCC1CCC(Cl)(C(F)F)C1 + hydrogen chloride (Cl),chlorination of a saturated carbon,-127,-123
NCC1CCC(C(F)F)C1 + chlorine (ClCl) = NCC1CCC(C(F)F)C1Cl + hydrogen chloride (Cl),chlorination of a saturated carbon,-132,-129
NCC1CCC(C2CC2)C1 + hydrogen ([H][H]) = CCCC1CCC(CN)C1,opening of the three-membered ring with hydrogen,-151,-120
NCC1CCC(C2CC2)C1 + chlorine (ClCl) = NCC1CC(C2CC2)CC1Cl + hydrogen chloride (Cl),chlorination of a saturated carbon,-137,-134
NCC1CCC(C2CC2)C1 + methane (C) = CC1CCC(C2CC2)C1 + methylamine (CN),exchange of groups with methane,18,10
NCC1CCC(C2CC2)C1 + hydrogen ([H][H]) = CC(C)C1CCC(CN)C1,opening of the three-membered ring with hydrogen,-158,-123
NCC1CCC(CN)C1 + methane (C) = CC1CCC(CN)C1 + methylamine (CN),exchange of groups with methane,19,8
NCC1CCC(CN)C1 + chlorine (ClCl) = NCC1CCC(CN)C1Cl + hydrogen chloride (Cl),chlorination of a saturated carbon,-135,-137
NCC1CCC(CN)C1 + chlorine (ClCl) = NCC1CCC(Cl)(CN)C1 + hydrogen chloride (Cl),chlorination of a saturated carbon,-147,-145
NCC1CCC(F)C1 + chlorine (ClCl) = NCC1CC(F)CC1Cl + hydrogen chloride (Cl),chlorination of a saturated carbon,-132,-130
NCC1CCC(F)C1 + methane (C) = CC1CCC(F)C1 + methylamine (CN),exchange of groups with methane,19,9
NCC1CCC(F)C1 + chlorine (ClCl) = NCC1CC(F)C(Cl)C1 + hydrogen chloride (Cl),chlorination of a saturated carbon,-129,-126
NCC1CCC(O)C1 + chlorine (ClCl) = NCC1CC(O)C(Cl)C1 + hydrogen chloride (Cl),chlorination of a saturated carbon,-124,-123
NCC1CCC(O)C1 + chlorine (ClCl) = NCC1(Cl)CCC(O)C1 + hydrogen chloride (Cl),chlorination of a saturated carbon,-139,-136
NCC1CCC(O)C1 + methane (C) = CC1CCC(O)C1 + methylamine (CN),exchange of groups with methane,31,18
NCC1CCC(O)C1 = NCC1CC=CC1 + water (O),loss of water,48,-3
NCC1CCC([SiH3])C1 + methane (C) = CC1CCC([SiH3])C1 + methylamine (CN),exchange of groups with methane,19,11
NCC1CCC([SiH3])C1 + chlorine (ClCl) = NCC1(Cl)CCC([SiH3])C1 + hydrogen chloride (Cl),chlorination of a saturated carbon,-146,-141
NCC1CCC([SiH3])C1 + chlorine (ClCl) = NCC1CC([SiH3])C(Cl)C1 + hydrogen chloride (Cl),chlorination of a saturated carbon,-134,-129